Calculated enthalpies of isomers of C7H12O (isolated molecules, 298.15 K, from a machine-learned potential, ±0.18 kcal/mol)

isomer: relative enthalpy (kcal/mol)
- C=C(C)CO/C=C\C: 0.2
- C=C(C)CO/C=C/C: 0.0